**Proton affinities, calculated (gas phase, 298.15 K, machine-learned potential, ±2 kJ/mol)**

**O=C1NC(=O)C(c2ccncc2)N1**

| ion formed | atom | proton affinity (kJ/mol) |
| --- | --- | --- |
| O=C1NC(=O)C(c2cc[nH+]cc2)N1 | N | 929 |
| O=C1NC(=[OH+])NC1c1ccncc1 | O | 822 |
| O=C1NC(=[OH+])C(c2ccncc2)N1 | O | 814 |

**CN(C)c1nc(C(N)=O)co1**

| ion formed | atom | proton affinity (kJ/mol) |
| --- | --- | --- |
| CN(C)c1[nH+]c(C(N)=O)co1 | N | 941 |
| CN(C)c1nc(C(N)=[OH+])co1 | O | 914 |
| C[NH+](C)c1nc(C(N)=O)co1 | N | 854 |

**COc1cccc(NCC(C)(C)C)c1**

| ion formed | atom | proton affinity (kJ/mol) |
| --- | --- | --- |
| COc1cccc([NH2+]CC(C)(C)C)c1 | N | 947 |
| C[OH+]c1cccc(NCC(C)(C)C)c1 | O | 815 |

**CC(C)(C)c1ccc2nncnc2c1C=Cc1ccccc1**

| ion formed | atom | proton affinity (kJ/mol) |
| --- | --- | --- |
| CC(C)(C)c1ccc2n[nH+]cnc2c1C=Cc1ccccc1 | N | 943 |
| CC(C)(C)c1ccc2nnc[nH+]c2c1C=Cc1ccccc1 | N | 935 |
| CC(C)(C)c1ccc2[nH+]ncnc2c1C=Cc1ccccc1 | N | 929 |

**CC#CCC(=O)C(O)[N+](=O)[O-]**

| ion formed | atom | proton affinity (kJ/mol) |
| --- | --- | --- |
| CC#CCC(=[OH+])C(O)[N+](=O)[O-] | O | 779 |
| CC#CCC(=O)C([OH2+])[N+](=O)[O-] | O | 745 |

**CNc1nscc1Cl**

| ion formed | atom | proton affinity (kJ/mol) |
| --- | --- | --- |
| CNc1[nH+]scc1Cl | N | 911 |
| C[NH2+]c1nscc1Cl | N | 870 |